Geometry and vibrations of C[C@H]1CC[C@@H](C(N)=O)[C@@H](C(=O)O)C1, C9H15NO3 (calculated, isolated molecules, Å, at the energy minimum)

28
C9H15NO3
C -2.54 0.34 -1.78
C -1.07 0.35 -1.42
C -0.67 1.68 -0.77
C 0.79 1.70 -0.32
C 1.19 0.50 0.54
C 0.58 0.59 1.94
N 1.33 0.02 2.92
O -0.47 1.15 2.18
C 0.79 -0.79 -0.20
C 1.33 -2.04 0.46
O 2.30 -2.08 1.18
O 0.67 -3.15 0.12
C -0.71 -0.82 -0.52
H -2.82 -0.59 -2.28
H -3.15 0.42 -0.87
H -2.80 1.17 -2.43
H -0.48 0.24 -2.35
H -1.32 1.85 0.09
H -0.84 2.49 -1.47
H 0.99 2.62 0.23
H 1.43 1.70 -1.20
H 2.27 0.49 0.66
H 0.92 -0.04 3.83
H 2.07 -0.62 2.68
H 1.32 -0.77 -1.16
H 1.13 -3.88 0.55
H -1.29 -0.76 0.41
H -0.96 -1.76 -1.01

Vibrational wavenumbers, cm⁻¹: 19, 34, 85, 145, 184, 193, 225, 242, 284, 303, 321, 358, 411, 420, 448, 474, 487, 523, 597, 617, 659, 690, 730, 774, 796, 830, 843, 918, 938, 950, 976, 995, 1009, 1086, 1111, 1117, 1127, 1145, 1177, 1184, 1212, 1258, 1268, 1284, 1305, 1324, 1331, 1344, 1361, 1382, 1391, 1402, 1410, 1416, 1441, 1485, 1491, 1500, 1505, 1508, 1633, 1752, 1787, 2983, 2986, 3020, 3028, 3040, 3042, 3070, 3088, 3102, 3105, 3107, 3111, 3572, 3711, 3762
Zero-point energy: 633.7 kJ/mol
Entropy at 298.15 K (vibrations below 60 cm^-1 counted as 60): 462.0 J/(mol K)
Rotational constants (GHz): 1.030, 0.702, 0.508